## Conformers, calculated (isolated molecules, atoms numbered as in the SMILES, hydrogens last, machine-learned potential, ±0.1 kcal/mol)

### CC(=O)[C@H]1C(=O)NC(=O)[C@@H]1CO

conformer: shape, energy above the lowest (kcal/mol)
1: C1-C2-C4-C5 71°; C8-C10-C11-O12 -66°; C10-C11-O12-H21 167°, 0.00
2: C1-C2-C4-C5 75°; C8-C10-C11-O12 65°; C10-C11-O12-H21 -51°; hydrogen bond O12-H···O9 2.11 Å, 0.24
3: C1-C2-C4-C5 70°; C8-C10-C11-O12 -174°; C10-C11-O12-H21 -59°, 0.84

### C=CO[C@H](/C=C/C=O)OC

1: C1-C2-O3-C4 -173°; C2-O3-C4-C5 62°; O3-C4-C5-C6 -133°; C5-C6-C7-O8 180°; O3-C4-O9-C10 -64°, 0.00
2: C1-C2-O3-C4 -177°; C2-O3-C4-C5 67°; O3-C4-C5-C6 17°; C5-C6-C7-O8 180°; O3-C4-O9-C10 -63°, 0.31
3: C1-C2-O3-C4 -170°; C2-O3-C4-C5 -170°; O3-C4-C5-C6 -152°; C5-C6-C7-O8 180°; O3-C4-O9-C10 53°, 0.96
4: C1-C2-O3-C4 -9°; C2-O3-C4-C5 -165°; O3-C4-C5-C6 7°; C5-C6-C7-O8 1°; O3-C4-O9-C10 59°, 1.71
5: C1-C2-O3-C4 -8°; C2-O3-C4-C5 -165°; O3-C4-C5-C6 132°; C5-C6-C7-O8 -179°; O3-C4-O9-C10 -161°, 1.71